Enthalpies of isomers of C8H15NO3S, calculated (gas phase, 298.15 K, machine-learned potential, ±0.6 kcal/mol)

isomer	relative enthalpy (kcal/mol)
C=C[C@@H](O/C=C/N(C)C)S(C)(=O)=O	75.8
C=CO[C@@H](/C=C/N(C)C)S(C)(=O)=O	69.8
C=C[C@@H](CN)OC/C=C/S(C)(=O)=O	67.0
C=C[C@@H](COC)N/C=C\S(C)(=O)=O	64.0
C=C[C@@H](CCO)N/C=C\S(C)(=O)=O	53.1
CN(C)CC(=O)/C=C\CS(C)(=O)=O	50.7
CC(C)(C)[C@@](O)(C#N)CS(C)(=O)=O	26.2
CC(=O)N[C@@H]1CC[C@@H](S(C)(=O)=O)C1	8.6
CC(=O)N[C@@H]1CCC[C@H]1S(C)(=O)=O	7.0
CS(=O)(=O)[C@H]1CC[C@H](C(N)=O)CC1	1.4
CS(=O)(=O)[C@@H]1CCC[C@@H](C(N)=O)C1	1.0
CS(=O)(=O)[C@@H]1CCCC[C@H]1C(N)=O	0.0